Reaction thermochemistry (computed, isolated molecules, 298.15 K, ±0.017 to 0.03 eV):

reaction	type	heat of reaction (eV)
C=COC(C=C)S(C)(=O)=O + [H][H] → C=COC(CC)S(C)(=O)=O	hydrogenation of the C=C bond	-1.364
C=COC(C=C)S(C)(=O)=O + O → C=CC(OC(C)O)S(C)(=O)=O	addition of water to the C=C bond	-0.857
C=COC(C=C)S(C)(=O)=O + O → C=CC(OCCO)S(C)(=O)=O	addition of water to the C=C bond	-0.351
C=COC(C=C)S(C)(=O)=O + C → C=C + C=COC(C)S(C)(=O)=O	exchange of groups with methane	0.171
C=COC(C=C)S(C)(=O)=O + ClCl → C=COC(Cl)(C=C)S(C)(=O)=O + Cl	chlorination of a saturated carbon	-1.172
C=COC(C=C)S(C)(=O)=O + BrBr → C=CC(OC(Br)CBr)S(C)(=O)=O	addition of bromine to the C=C bond	-1.199
C=COC(C=C)S(C)(=O)=O + C=CC=C → C=COC(C1CC=CCC1)S(C)(=O)=O	Diels-Alder reaction with 1,3-butadiene	-1.692
C=COC(C=C)S(C)(=O)=O + BrBr → C=COC(C(Br)CBr)S(C)(=O)=O	addition of bromine to the C=C bond	-1.148
C#CCOc1cccc(Cl)c1 + C → C#CC + COc1cccc(Cl)c1	exchange of groups with methane	0.021
C#CCOc1cccc(Cl)c1 + O[N+](=O)[O-] → C#CCOc1cccc(Cl)c1[N+](=O)[O-] + O	nitration of the aromatic ring with nitric acid	-0.912
C#CCOc1cccc(Cl)c1 + ClCl → C#CCOc1cc(Cl)cc(Cl)c1 + Cl	chlorination of the aromatic ring	-1.240
C#CCOc1cccc(Cl)c1 + O[N+](=O)[O-] → C#CCOc1cc(Cl)cc([N+](=O)[O-])c1 + O	nitration of the aromatic ring with nitric acid	-1.266
C#CCOc1cccc(Cl)c1 + ClCl → C#CC(Cl)Oc1cccc(Cl)c1 + Cl	chlorination of a saturated carbon	-1.183
C#CCOc1cccc(Cl)c1 + [H][H] → C=CCOc1cccc(Cl)c1	hydrogenation of the C#C bond to C=C	-1.859
C#CCOc1cccc(Cl)c1 + C → C#C + CCOc1cccc(Cl)c1	exchange of groups with methane	0.098
C#CCOc1cccc(Cl)c1 + ClCl → C#CCOc1cccc(Cl)c1Cl + Cl	chlorination of the aromatic ring	-1.059
FCC1C=N1 + ClCl → FCC1(Cl)C=N1 + Cl	chlorination of a saturated carbon	-1.309
FCC1C=N1 + ClCl → FC(Cl)C1C=N1 + Cl	chlorination of a saturated carbon	-1.338
FCC1C=N1 + [H][H] → FCC1CN1	hydrogenation of the C=N bond	-1.556
FCC1C=N1 + C → CC1C=N1 + CF	exchange of groups with methane	0.185
CSCC(=O)NCC1CO1 + C → CC(=O)NCC1CO1 + CSC	exchange of groups with methane	0.189
CSCC(=O)NCC1CO1 + OO → CS(=O)CC(=O)NCC1CO1 + O	oxidation of the sulfur atom with hydrogen peroxide	-2.303
CSCC(=O)NCC1CO1 + ClCl → CSCC(=O)NCC1(Cl)CO1 + Cl	chlorination of a saturated carbon	-1.404
CSCC(=O)NCC1CO1 + ClCl → O=C(CSCCl)NCC1CO1 + Cl	chlorination of a saturated carbon	-1.114
CSCC(=O)NCC1CO1 + O → CSCC(=O)NCC(O)CO	opening of the epoxide with water	-1.097
CSCC(=O)NCC1CO1 + C → CC1CO1 + CNC(=O)CSC	exchange of groups with methane	0.209
CSCC(=O)NCC1CO1 + O → CSCC(=O)O + NCC1CO1	hydrolysis of the C(=O)-N bond	0.396
O=Cc1cnns1 + CO → COC(O)c1cnns1	addition of methanol to the carbonyl group	-0.488
O=Cc1cnns1 + [H][H] → OCc1cnns1	hydrogenation of the C=O bond	-0.740
O=Cc1cnns1 + C#N → N#CC(O)c1cnns1	addition of hydrogen cyanide to the carbonyl group	-0.400
O=Cc1cnns1 + ClCl → O=Cc1snnc1Cl + Cl	chlorination of the aromatic ring	-1.121
O=Cc1cnns1 + O → OC(O)c1cnns1	hydration of the carbonyl group	-0.261
O=Cc1cnns1 + NO → ON=Cc1cnns1 + O	oxime formation	-0.694
O=Cc1cnns1 + C → C=O + Cc1cnns1	exchange of groups with methane	0.342
N#Cc1ccncc1C=O + C → C=O + Cc1cnccc1C#N	exchange of groups with methane	0.317
N#Cc1ccncc1C=O + O → NC(=O)c1ccncc1C=O	addition of water to the C≡N bond	-0.832
N#Cc1ccncc1C=O + C#N → N#Cc1ccncc1C(O)C#N	addition of hydrogen cyanide to the carbonyl group	-0.400
N#Cc1ccncc1C=O + [H][H] → N#Cc1ccncc1CO	hydrogenation of the C=O bond	-0.756
N#Cc1ccncc1C=O + O[N+](=O)[O-] → N#Cc1ccnc([N+](=O)[O-])c1C=O + O	nitration of the aromatic ring with nitric acid	-0.883
N#Cc1ccncc1C=O + O → N#Cc1ccncc1C(O)O	hydration of the carbonyl group	-0.234
N#Cc1ccncc1C=O + OO → N#Cc1ccncc1C(=O)O + O	oxidation of the C(=O)-H group with hydrogen peroxide	-3.712
N#Cc1ccncc1C=O + O[N+](=O)[O-] → N#Cc1cc([N+](=O)[O-])ncc1C=O + O	nitration of the aromatic ring with nitric acid	-1.071